# (MgO)4 clusters by shape (from a machine-learned potential, ±0.017 eV), computed

shape       neighbours per atom  length × width × height (Å)  energy above the lowest (eV)
flat sheet  2.5                  5.6 × 2.2 × 0.0              1.54
flat ring   2.0                  4.3 × 4.3 × 0.0              1.16
cube        3.0                  2.1 × 2.1 × 2.0              0.00

Lowest (Å):
Mg 0.109 0.121 0.169
O 0.035 0.077 2.104
O 0.026 2.051 0.027
Mg 0.141 2.006 1.960
O 2.040 0.011 0.057
Mg 1.967 0.155 1.987
Mg 1.959 1.946 0.103
O 2.075 2.089 2.031